## Computed geometry and vibrations (gas phase, Å, at the energy minimum)

### C=C(O)Cc1ccc(C(F)(F)F)cc1, C10H9F3O

Vibrational wavenumbers, cm⁻¹: 5, 38, 50, 53, 130, 178, 254, 271, 328, 386, 406, 408, 418, 425, 478, 486, 531, 585, 604, 646, 656, 731, 747, 779, 824, 830, 856, 870, 904, 954, 977, 986, 991, 1039, 1091, 1127, 1177, 1179, 1199, 1206, 1211, 1236, 1323, 1337, 1350, 1360, 1408, 1449, 1453, 1485, 1563, 1631, 1671, 1716, 3043, 3084, 3160, 3184, 3185, 3212, 3213, 3265, 3830
Zero-point energy: 107.5 kcal/mol
Entropy at 298.15 K (vibrations below 60 cm^-1 counted as 60): 470.4 J/(mol K)
Rotational constants (GHz): 2.039, 0.283, 0.280

23
C=C(O)Cc1ccc(C(F)(F)F)cc1 C10H9F3O
C 0.3024 0.9973 0.8058
C 0.0251 0.4991 -1.9127
H -0.5964 2.9036 0.3936
H 0.2980 -3.7309 2.9218
F 0.0092 3.5785 -2.7433
H -1.4396 -1.4682 0.8982
C 0.7355 -0.2209 0.2854
H 0.9164 -1.4026 -1.4941
C 1.3238 -1.2691 1.1829
C -0.4007 1.7093 -1.3772
H -0.0861 0.3068 -2.9696
F -1.8421 3.5491 -1.6504
H 0.4067 1.1904 1.8651
C 0.5887 -0.4584 -1.0801
H 1.8535 -0.8018 2.0154
H -1.6452 -2.9431 2.0021
C -0.9971 -2.2104 1.5413
C -0.2626 1.9622 -0.0171
C 0.3177 -2.2210 1.7592
F -1.5688 2.2488 -3.3475
H 2.0646 -1.8596 0.6400
C -0.9555 2.7694 -2.2790
O 0.9523 -3.1283 2.5602

### CC(C)[C@@H](Cc1ccc(C(F)(F)F)cc1)N=O, C12H14F3NO

Vibrational wavenumbers, cm⁻¹: 9, 22, 37, 41, 54, 65, 117, 163, 176, 224, 228, 245, 289, 307, 346, 352, 379, 400, 406, 419, 457, 479, 526, 573, 584, 608, 640, 646, 751, 771, 829, 834, 850, 857, 885, 933, 958, 972, 978, 991, 1018, 1038, 1049, 1091, 1122, 1149, 1158, 1175, 1197, 1206, 1207, 1232, 1238, 1279, 1319, 1336, 1344, 1357, 1359, 1364, 1382, 1410, 1427, 1451, 1483, 1494, 1504, 1512, 1522, 1561, 1589, 1631, 1670, 3028, 3033, 3034, 3041, 3055, 3106, 3111, 3112, 3125, 3127, 3175, 3186, 3208, 3214
Zero-point energy: 152.7 kcal/mol
Entropy at 298.15 K (vibrations below 60 cm^-1 counted as 60): 552.9 J/(mol K)
Rotational constants (GHz): 1.254, 0.184, 0.177

31
CC(C)[C@@H](Cc1ccc(C(F)(F)F)cc1)N=O C12H14F3NO
H -3.8516 1.6412 0.0209
H -3.1004 2.2714 1.4868
C -1.4405 0.3293 0.4635
H -0.3593 -1.1831 1.5243
H -4.5650 1.2941 1.5940
H 2.2285 -1.2461 -3.2480
C 0.7488 -0.7200 -0.2350
C 4.4647 -0.0722 -2.2750
H -1.9527 0.5925 3.1504
N -1.7576 0.5755 -0.9690
O -1.3231 1.6174 -1.3971
C -3.6229 1.4130 1.0605
C 3.0043 0.1574 -0.2624
C -2.5579 -0.1778 2.6687
H 1.6919 0.2657 1.4230
C 2.1103 -0.9204 -2.2253
H 3.8179 0.6643 0.2358
F 4.3291 -0.0414 -3.6042
C -2.7737 0.1529 1.1961
F 5.0593 1.0684 -1.9067
H -0.8971 1.1977 0.8483
H -2.0679 -1.1382 2.8145
C 3.1528 -0.2700 -1.5780
F 5.3269 -1.0628 -1.9957
H -3.2994 -0.6788 0.7179
C 1.8067 -0.0680 0.3997
C 0.9142 -1.1400 -1.5528
H -3.5168 -0.2154 3.1841
H -1.1112 -1.7480 0.0361
H 0.0982 -1.6362 -2.0608
C -0.5565 -0.9224 0.4856

### O/C=C/C=C\C=C\F, C6H7FO

Vibrational wavenumbers, cm⁻¹: 87, 95, 140, 177, 221, 288, 314, 449, 487, 519, 545, 651, 773, 837, 841, 922, 952, 992, 1051, 1136, 1144, 1175, 1237, 1264, 1278, 1336, 1350, 1383, 1466, 1634, 1699, 1709, 3154, 3161, 3176, 3198, 3206, 3215, 3819
Zero-point energy: 73.0 kcal/mol
Entropy at 298.15 K (vibrations below 60 cm^-1 counted as 60): 380.8 J/(mol K)
Rotational constants (GHz): 6.154, 0.651, 0.589

15
O/C=C/C=C\C=C\F C6H7FO
C 0.4049 -2.2358 -1.3494
C -0.5487 1.4386 0.8484
O -0.4313 -3.1252 -1.9389
H 1.6080 1.4453 0.9853
C 0.7666 0.8878 0.5933
H 0.0728 3.1812 1.9464
H -1.0120 -0.8960 -0.5918
H 2.0587 -0.5401 -0.2072
C 1.0221 -0.2480 -0.0877
H -1.4329 0.9342 0.4838
C -0.7147 2.5731 1.5262
F -1.9365 3.0784 1.7529
H -1.3390 -2.8415 -1.8003
H 1.4394 -2.5218 -1.4765
C 0.0424 -1.1300 -0.6844